Computed conformers (gas phase, atoms numbered as in the SMILES, hydrogens last, machine-learned potential, ±0.004 eV)

O=C[C@H]([SiH3])/C=C\CF:

conformer: shape | energy above the lowest (eV)
- 1: O1-C2-C3-Si4 102°; C2-C3-C5-C6 -155°; C5-C6-C7-F8 4° | 0.000
- 2: O1-C2-C3-Si4 110°; C2-C3-C5-C6 53°; C5-C6-C7-F8 134° | 0.030
- 3: O1-C2-C3-Si4 -88°; C2-C3-C5-C6 -150°; C5-C6-C7-F8 126° | 0.039
- 4: O1-C2-C3-Si4 -24°; C2-C3-C5-C6 44°; C5-C6-C7-F8 -109° | 0.085
- 5: O1-C2-C3-Si4 12°; C2-C3-C5-C6 -114°; C5-C6-C7-F8 65° | 0.108

NN[C@H]1C[C@H]2CSCS[C@@H]2N[C@@H](F)C1:

- 1: H15-N1-N2-C3 -87°; N1-N2-C3-C4 167° | 0.000
- 2: H15-N1-N2-C3 90°; N1-N2-C3-C4 164° | 0.004
- 3: H15-N1-N2-C3 85°; N1-N2-C3-C4 64° | 0.054
- 4: H15-N1-N2-C3 -162°; N1-N2-C3-C4 78° | 0.103
- 5: H15-N1-N2-C3 32°; N1-N2-C3-C4 83° | 0.134

NN[C@H]1C[C@@H]2CSCS[C@H]2N[C@H](F)C1:

- 1: H15-N1-N2-C3 85°; N1-N2-C3-C4 61°; C4 on C5 equatorial; N11 on C10 equatorial | 0.000
- 2: H15-N1-N2-C3 -154°; N1-N2-C3-C4 72° | 0.064
- 3: H15-N1-N2-C3 94°; N1-N2-C3-C4 167°; C4 on C5 equatorial; N11 on C10 equatorial | 0.114
- 4: H15-N1-N2-C3 -153°; N1-N2-C3-C4 -54° | 0.150
- 5: H15-N1-N2-C3 32°; N1-N2-C3-C4 -53° | 0.167

CS(=O)(=O)COC(=O)[C@H](O)C=O:

- 1: C1-S2-C5-O6 63°; S2-C5-O6-C7 89°; C5-O6-C7-O8 19°; O6-C7-C9-O10 -172°; C7-C9-O10-H19 -9°; hydrogen bond O10-H···O8 2.09 Å | 0.000
- 2: C1-S2-C5-O6 113°; S2-C5-O6-C7 -72°; C5-O6-C7-O8 -7°; O6-C7-C9-O10 32°; C7-C9-O10-H19 -117°; hydrogen bond O10-H···O12 2.02 Å | 0.049
- 3: C1-S2-C5-O6 -63°; S2-C5-O6-C7 153°; C5-O6-C7-O8 6°; O6-C7-C9-O10 -162°; C7-C9-O10-H19 -20°; hydrogen bond O10-H···O8 2.15 Å | 0.092
- 4: C1-S2-C5-O6 99°; S2-C5-O6-C7 -82°; C5-O6-C7-O8 3°; O6-C7-C9-O10 -162°; C7-C9-O10-H19 -23°; hydrogen bond O10-H···O8 2.17 Å | 0.126

CSc1coc(Cc2ccccc2)n1:

- 1: C1-S2-C3-C4 128°; O5-C6-C7-C8 -75°; C6-C7-C8-C9 112° | 0.000
- 2: C1-S2-C3-C4 132°; O5-C6-C7-C8 75°; C6-C7-C8-C9 -118° | 0.001
- 3: C1-S2-C3-C4 -131°; O5-C6-C7-C8 -77°; C6-C7-C8-C9 -84° | 0.009
- 4: C1-S2-C3-C4 -1°; O5-C6-C7-C8 -77°; C6-C7-C8-C9 -78° | 0.030
- 5: C1-S2-C3-C4 -180°; O5-C6-C7-C8 79°; C6-C7-C8-C9 -122° | 0.041

CC[C@](O)(OC)[S@](C)=O:

- 1: C1-C2-C3-O4 -178°; C2-C3-O4-H15 148°; C2-C3-O5-C6 172°; C2-C3-S7-C8 -43°; hydrogen bond O4-H···O9 1.84 Å | 0.000
- 2: C1-C2-C3-O4 54°; C2-C3-O4-H15 83°; C2-C3-O5-C6 163°; C2-C3-S7-C8 37°; hydrogen bond O4-H···O9 2.05 Å | 0.101
- 3: C1-C2-C3-O4 -23°; C2-C3-O4-H15 149°; C2-C3-O5-C6 175°; C2-C3-S7-C8 -45°; hydrogen bond O4-H···O9 1.85 Å | 0.115
- 4: C1-C2-C3-O4 62°; C2-C3-O4-H15 -139°; C2-C3-O5-C6 -48°; C2-C3-S7-C8 174° | 0.203
- 5: C1-C2-C3-O4 155°; C2-C3-O4-H15 84°; C2-C3-O5-C6 163°; C2-C3-S7-C8 37°; hydrogen bond O4-H···O9 1.99 Å | 0.209